**Calculated heats of reaction (gas phase, 298.15 K, from a machine-learned potential, ±0.9 kcal/mol)**

reaction: type, ΔH (kcal/mol)
CC(C)(C)c1cc(-c2ccccc2)on1 + nitric acid (O[N+](=O)[O-]) → CC(C)(C)c1noc(-c2ccccc2)c1[N+](=O)[O-] + water (O): nitration of the aromatic ring with nitric acid, -21.0
CC(C)(C)c1cc(-c2ccccc2)on1 + chlorine (ClCl) → CC(C)(C)c1cc(-c2ccc(Cl)cc2)on1 + hydrogen chloride (Cl): chlorination of the aromatic ring, -29.2
COOC1CC(c2ccccc2)CO1 + nitric acid (O[N+](=O)[O-]) → COOC1CC(c2cccc([N+](=O)[O-])c2)CO1 + water (O): nitration of the aromatic ring with nitric acid, -29.0
COOC1CC(c2ccccc2)CO1 + chlorine (ClCl) → COOC1CC(Cl)(c2ccccc2)CO1 + hydrogen chloride (Cl): chlorination of a saturated carbon, -28.9